Electron affinities of radicals, calculated (isolated molecules, 298.15 K, machine-learned potential, ±0.5 kcal/mol):

| radical | anion | electron affinity (kcal/mol) |
| --- | --- | --- |
| COP([O])(=O)OCC(C)C | COP(=O)([O-])OCC(C)C | 97.9 |